**Reaction enthalpies from bond strengths (computed, gas phase, 298.15 K, bond dissociation enthalpies in kJ/mol, from a machine-learned potential, ±2 kJ/mol)**

CNC1(NC(C)=O)CC1 + Cl -> CNCl + CC(=O)NC1CC1; broken N-C in CNC1(NC(C)=O)CC1 376.9, Cl-H in Cl 431.1; formed N-Cl in CNCl 248.8, C-H in CC(=O)NC1CC1 422.2; ΔH 808.0 - 671.0 = 137.0 kJ/mol